Enthalpies of isomers, calculated (gas phase, 298.15 K):

C13H24BrN3O (±1.2 kJ/mol):

{"isomer": "CC(C)[C@@H](Br)[C@@](C)(CCO)c1cn(C(C)C)nn1", "enthalpy_above_the_lowest_of_these_kj_per_mol": 2.2}
{"isomer": "CC(C)[C@@H](Br)[C@](C)(CCO)c1cn(C(C)C)nn1", "enthalpy_above_the_lowest_of_these_kj_per_mol": 0.0}

C8H12N2O2 (±2 kJ/mol):

{"isomer": "CN(CN)C(=O)Cc1ccco1", "enthalpy_above_the_lowest_of_these_kj_per_mol": 48.9}
{"isomer": "C=CC/C=N\\C(=O)CNC(C)=O", "enthalpy_above_the_lowest_of_these_kj_per_mol": 47.7}
{"isomer": "NC(=O)CC(=O)/N=C/C1CCC1", "enthalpy_above_the_lowest_of_these_kj_per_mol": 47.1}
{"isomer": "C=CCCC(=O)/N=C\\NC(C)=O", "enthalpy_above_the_lowest_of_these_kj_per_mol": 9.1}
{"isomer": "CC(=O)CN(C)C(=O)CCC#N", "enthalpy_above_the_lowest_of_these_kj_per_mol": 0.0}

C7H12N2OSi (±2 kJ/mol):

{"isomer": "C[Si](C)(C)[C@@H]1NC(=O)[C@@H]1C#N", "enthalpy_above_the_lowest_of_these_kj_per_mol": 89.2}
{"isomer": "C[Si](C)(C)c1cc(C=O)[nH]n1", "enthalpy_above_the_lowest_of_these_kj_per_mol": 79.3}
{"isomer": "C[Si](C)(C)c1cnc(O)cn1", "enthalpy_above_the_lowest_of_these_kj_per_mol": 26.1}
{"isomer": "C[Si](C)(C)c1ccnc(O)n1", "enthalpy_above_the_lowest_of_these_kj_per_mol": 0.0}

C14H17N7S (±1.3 kJ/mol):

{"isomer": "c1ncc2ncc(/N=N/[C@@H]3CCN[C@H]4CCSC[C@H]43)nc2n1", "enthalpy_above_the_lowest_of_these_kj_per_mol": 33.8}
{"isomer": "c1ncc2ncc(/N=N\\[C@@H]3CCN[C@@H]4CCSC[C@@H]34)nc2n1", "enthalpy_above_the_lowest_of_these_kj_per_mol": 30.7}
{"isomer": "c1ncc2ncc(/N=N/[C@@H]3CCN[C@@H]4CCSC[C@H]34)nc2n1", "enthalpy_above_the_lowest_of_these_kj_per_mol": 10.4}
{"isomer": "c1ncc2ncc(/N=N/[C@@H]3CCN[C@@H]4CCSC[C@@H]34)nc2n1", "enthalpy_above_the_lowest_of_these_kj_per_mol": 0.0}

C9H13NO2 (±0.9 kJ/mol):

{"isomer": "C=C(C)[C@@H](C=O)/C=C/NC(C)=O", "enthalpy_above_the_lowest_of_these_kj_per_mol": 9.2}
{"isomer": "C=C(C)[C@@H](C=O)/C=C\\NC(C)=O", "enthalpy_above_the_lowest_of_these_kj_per_mol": 0.0}

C7H13FO (±0.8 kJ/mol):

{"isomer": "OCC[C@@H]1CCC[C@H]1F", "enthalpy_above_the_lowest_of_these_kj_per_mol": 1.0}
{"isomer": "OCC[C@@H]1CCC[C@@H]1F", "enthalpy_above_the_lowest_of_these_kj_per_mol": 0.0}

C13H20ClN3 (±1.1 kJ/mol):

{"isomer": "CN(c1cn[nH]c1)[C@@]12CCCC[C@@]1(Cl)CCC2", "enthalpy_above_the_lowest_of_these_kj_per_mol": 13.8}
{"isomer": "CN(c1cn[nH]c1)[C@@]12CCCC[C@]1(Cl)CCC2", "enthalpy_above_the_lowest_of_these_kj_per_mol": 0.0}

C10H12F3N (±3 kJ/mol):

{"isomer": "C=C[C@@H](CC#N)C[C@@H](C=C)C(F)(F)F", "enthalpy_above_the_lowest_of_these_kj_per_mol": 143.8}
{"isomer": "C=C[C@@H]1CC[C@H](C#N)C[C@H]1C(F)(F)F", "enthalpy_above_the_lowest_of_these_kj_per_mol": 61.5}
{"isomer": "N[C@@H](CCc1ccccc1)C(F)(F)F", "enthalpy_above_the_lowest_of_these_kj_per_mol": 0.0}